**Computed proton affinities of CS(=O)(=O)C(N)C(=O)NCO (gas phase, 298.15 K, from a machine-learned potential, ±0.02 eV)**

ion formed: atom, proton affinity (eV)
CS(=O)(=O)C([NH3+])C(=O)NCO: N, 9.110
CS(=O)(=O)C(N)C(=[OH+])NCO: O, 9.104
CS(=O)(=[OH+])C(N)C(=O)NCO: O, 8.743
CS(=O)(=O)C(N)C(=O)NC[OH2+]: O, 8.629